Proton affinities of CCC(NC(=O)c1ccccc1)C(=O)OC, computed (isolated molecules, 298.15 K, machine-learned potential, ±0.6 kcal/mol):

ion formed: atom, proton affinity (kcal/mol)
- CCC(NC(=[OH+])c1ccccc1)C(=O)OC: O, 218.9